# Reaction energies, computed (gas phase, 298.15 K, from a machine-learned potential, ±0.7 kcal/mol)

reaction: type, ΔH (kcal/mol)
C1=CCC(c2nccc(C3CC3)n2)CC1 → C=Cc1nccc(C2CC2)n1 + C=CC=C: reverse of the Diels-Alder reaction with 1,3-butadiene, 36.2
CC(C)CC(C=O)CN + [H][H] → CC(C)CC(CN)CO: reverse of the loss of hydrogen from the alcohol, -18.9